**Vibrations, computed (gas phase, harmonic)**

C=CN1C=CNC=C1, C6H8N2:

Frequencies (harmonic, cm-1): 60, 139, 194, 245, 446, 477, 541, 561, 625, 664, 669, 700, 711, 787, 793, 876, 890, 968, 981, 1025, 1047, 1080, 1181, 1216, 1280, 1321, 1362, 1376, 1460, 1466, 1476, 1677, 1700, 1761, 3176, 3185, 3225, 3231, 3246, 3251, 3272, 3609
Zero-point energy: 347 kJ/mol
Entropy at 298.15 K (vibrations below 60 cm^-1 counted as 60): 354.7 J/(mol K)
Rotational constants (GHz): 5.174, 1.588, 1.236

N[C@@H]1[C@@H](OC(F)(F)F)[C@H]1Oc1ccnc2ncccc12, C12H10F3N3O2:

Frequencies (harmonic, cm-1): 27, 30, 38, 47, 91, 122, 129, 182, 186, 194, 245, 260, 302, 328, 344, 406, 432, 451, 464, 479, 493, 530, 556, 584, 605, 619, 627, 674, 680, 700, 775, 803, 824, 827, 840, 845, 867, 889, 904, 936, 974, 983, 1005, 1016, 1030, 1067, 1081, 1106, 1120, 1146, 1160, 1181, 1193, 1208, 1218, 1232, 1269, 1278, 1283, 1302, 1314, 1331, 1339, 1372, 1394, 1431, 1436, 1499, 1512, 1539, 1606, 1645, 1659, 1666, 3116, 3159, 3162, 3162, 3196, 3201, 3216, 3221, 3512, 3597
Zero-point energy: 571 kJ/mol
Entropy at 298.15 K (vibrations below 60 cm^-1 counted as 60): 544.4 J/(mol K)
Rotational constants (GHz): 0.561, 0.217, 0.164

N[C@@H]1[C@@H](Oc2ccnc3ncccc23)[C@@H]1OC(F)(F)F, C12H10F3N3O2:

Frequencies (harmonic, cm-1): 28, 32, 44, 56, 109, 115, 151, 170, 184, 207, 224, 253, 262, 320, 369, 420, 434, 445, 459, 479, 524, 528, 558, 577, 604, 619, 627, 672, 680, 709, 749, 803, 815, 825, 829, 841, 847, 886, 909, 964, 974, 983, 1004, 1013, 1034, 1074, 1078, 1101, 1119, 1153, 1159, 1170, 1193, 1197, 1220, 1236, 1271, 1273, 1278, 1303, 1314, 1334, 1336, 1393, 1396, 1431, 1435, 1500, 1513, 1539, 1606, 1645, 1659, 1664, 3109, 3161, 3163, 3168, 3190, 3203, 3218, 3222, 3523, 3609
Zero-point energy: 571 kJ/mol
Entropy at 298.15 K (vibrations below 60 cm^-1 counted as 60): 544.5 J/(mol K)
Rotational constants (GHz): 0.906, 0.141, 0.127

N[C@H]1[C@@H](OC(F)(F)F)[C@H]1Oc1ccnc2ncccc12, C12H10F3N3O2:

Frequencies (harmonic, cm-1): 27, 35, 40, 49, 99, 120, 133, 177, 185, 196, 208, 238, 274, 299, 402, 434, 438, 476, 479, 507, 525, 545, 560, 603, 611, 623, 668, 679, 683, 719, 764, 777, 804, 819, 830, 842, 846, 858, 897, 907, 975, 984, 990, 1006, 1033, 1063, 1076, 1089, 1110, 1144, 1156, 1186, 1199, 1211, 1219, 1255, 1262, 1278, 1288, 1304, 1315, 1335, 1372, 1387, 1395, 1431, 1436, 1483, 1500, 1538, 1605, 1645, 1658, 1667, 3146, 3160, 3161, 3164, 3191, 3201, 3216, 3220, 3520, 3608
Zero-point energy: 572 kJ/mol
Entropy at 298.15 K (vibrations below 60 cm^-1 counted as 60): 543.4 J/(mol K)
Rotational constants (GHz): 0.626, 0.217, 0.175

COCCN(C)/C=C/P(C)C, C8H18NOP:

Frequencies (harmonic, cm-1): 24, 38, 75, 89, 106, 123, 132, 201, 210, 221, 224, 234, 264, 283, 300, 311, 329, 396, 466, 508, 562, 688, 717, 778, 811, 830, 855, 859, 885, 937, 966, 976, 986, 1048, 1105, 1116, 1152, 1174, 1188, 1208, 1218, 1258, 1294, 1310, 1313, 1326, 1363, 1395, 1421, 1428, 1461, 1465, 1467, 1476, 1480, 1481, 1482, 1490, 1500, 1509, 1518, 1524, 1660, 2971, 2997, 3010, 3014, 3020, 3022, 3046, 3054, 3081, 3101, 3106, 3106, 3125, 3126, 3133, 3141, 3142, 3145
Zero-point energy: 667 kJ/mol
Entropy at 298.15 K (vibrations below 60 cm^-1 counted as 60): 509.9 J/(mol K)
Rotational constants (GHz): 1.707, 0.372, 0.343

COCCN(C)/C=C\P(C)C, C8H18NOP:

Frequencies (harmonic, cm-1): 20, 42, 65, 85, 95, 111, 157, 178, 198, 210, 222, 226, 236, 253, 298, 313, 380, 435, 468, 552, 668, 697, 706, 719, 720, 820, 830, 866, 887, 923, 966, 974, 995, 1047, 1101, 1105, 1154, 1168, 1187, 1202, 1236, 1249, 1275, 1310, 1324, 1347, 1385, 1416, 1427, 1435, 1464, 1465, 1466, 1475, 1478, 1480, 1482, 1490, 1499, 1505, 1520, 1533, 1656, 2988, 2996, 3019, 3021, 3029, 3033, 3050, 3054, 3096, 3105, 3106, 3107, 3108, 3124, 3126, 3127, 3138, 3151
Zero-point energy: 667 kJ/mol
Entropy at 298.15 K (vibrations below 60 cm^-1 counted as 60): 512.2 J/(mol K)
Rotational constants (GHz): 1.326, 0.522, 0.434